Computed bond dissociation enthalpy by substituent (gas phase, 298.15 K, from a machine-learned potential, ±0.5 kcal/mol):

substituent: molecule; product; bond dissociation enthalpy (kcal/mol)
- methylthio: CSc1cscc1SC; CSc1[c]scc1SC + [H]; 117.1
- tert-butyl: CSc1cscc1C(C)(C)C; CSc1[c]scc1C(C)(C)C + [H]; 117.8
- benzyl: CSc1cscc1Cc1ccccc1; CSc1[c]scc1Cc1ccccc1 + [H]; 118.2
- phenyl: CSc1cscc1-c1ccccc1; CSc1[c]scc1-c1ccccc1 + [H]; 118.3
- methylsulfonyl: CSc1cscc1S(C)(=O)=O; CSc1[c]scc1S(C)(=O)=O + [H]; 118.6

- tert-butyl: CC(=O)Nc1cccc(NCC(C)(C)C)c1; CC(=O)Nc1c[c]cc(NCC(C)(C)C)c1 + [H]; 112.4
- cyclopropyl: CC(=O)Nc1cccc(NCC2CC2)c1; CC(=O)Nc1c[c]cc(NCC2CC2)c1 + [H]; 112.4
- ethyl: CCCNc1cccc(NC(C)=O)c1; CCCNc1c[c]cc(NC(C)=O)c1 + [H]; 112.5
- hydroxy: CC(=O)Nc1cccc(NCO)c1; CC(=O)Nc1c[c]cc(NCO)c1 + [H]; 112.7
- acetoxy: CC(=O)Nc1cccc(NCOC(C)=O)c1; CC(=O)Nc1c[c]cc(NCOC(C)=O)c1 + [H]; 112.8

- bromo: NC(CBr)C[N+](=O)[O-]; N[CH]CBr + [CH2][N+](=O)[O-]; 77.5
- nitro: NC(C[N+](=O)[O-])C[N+](=O)[O-]; N[CH]C[N+](=O)[O-] + [CH2][N+](=O)[O-]; 78.8
- hydroxymethyl: NC(CCO)C[N+](=O)[O-]; N[CH]CCO + [CH2][N+](=O)[O-]; 83.5
- methoxy: COCC(N)C[N+](=O)[O-]; COC[CH]N + [CH2][N+](=O)[O-]; 84.3
- ethyl: CCCC(N)C[N+](=O)[O-]; CCC[CH]N + [CH2][N+](=O)[O-]; 84.4